Bond dissociation enthalpy by substituent, calculated (gas phase, 298.15 K, from a machine-learned potential, ±0.5 kcal/mol):

substituent      molecule               product                       bond dissociation enthalpy (kcal/mol)
chloro           NC(O)C(=O)OCCl         N[CH]C(=O)OCCl + [OH]         79.9
methyl           CCOC(=O)C(N)O          CCOC(=O)[CH]N + [OH]          80.4
amino            NCOC(=O)C(N)O          N[CH]C(=O)OCN + [OH]          78.8
methylthio       CSCOC(=O)C(N)O         CSCOC(=O)[CH]N + [OH]         81.1
cyclopropyl      NC(O)C(=O)OCC1CC1      N[CH]C(=O)OCC1CC1 + [OH]      80.5
carboxy          NC(O)C(=O)OCC(=O)O     N[CH]C(=O)OCC(=O)O + [OH]     79.2
fluoro           NC(O)C(=O)OCF          N[CH]C(=O)OCF + [OH]          78.3
aminomethyl      NCCOC(=O)C(N)O         N[CH]C(=O)OCCN + [OH]         80.7
benzyl           NC(O)C(=O)OCCc1ccccc1  N[CH]C(=O)OCCc1ccccc1 + [OH]  80.6
acetamido        CC(=O)NCOC(=O)C(N)O    CC(=O)NCOC(=O)[CH]N + [OH]    78.2
phenyl           NC(O)C(=O)OCc1ccccc1   N[CH]C(=O)OCc1ccccc1 + [OH]   80.2
dimethylamino    CN(C)COC(=O)C(N)O      CN(C)COC(=O)[CH]N + [OH]      81.3
carbamoyl        NC(=O)COC(=O)C(N)O     N[CH]C(=O)OCC(N)=O + [OH]     81.3
methoxycarbonyl  COC(=O)COC(=O)C(N)O    COC(=O)COC(=O)[CH]N + [OH]    79.5
H                COC(=O)C(N)O           COC(=O)[CH]N + [OH]           80.2
isopropyl        CC(C)COC(=O)C(N)O      CC(C)COC(=O)[CH]N + [OH]      80.7
ethynyl          C#CCOC(=O)C(N)O        C#CCOC(=O)[CH]N + [OH]        79.8
trifluoromethyl  NC(O)C(=O)OCC(F)(F)F   N[CH]C(=O)OCC(F)(F)F + [OH]   78.5
vinyl            C=CCOC(=O)C(N)O        C=CCOC(=O)[CH]N + [OH]        80.1
mercapto         NC(O)C(=O)OCS          N[CH]C(=O)OCS + [OH]          79.1